Relaxed molecules: computed positions (bohr); atoms in the order of the SMILES, hydrogens last

NCC[C@H](N=O)c1ccc(Cl)cc1

Angles: N1–C2–C3 110°, C2–C3–C4 112°, C3–C4–N5 114°, C3–C4–C7 114°, N5–C4–C7 106°, C4–N5–O6 114°, C4–C7–C8 121°, C4–C7–C13 120°, C8–C7–C13 119°, C7–C8–C9 121°, C8–C9–C10 119°, C9–C10–Cl11 119°, C9–C10–C12 121°, Cl11–C10–C12 119°, C10–C12–C13 119°, C7–C13–C12 121°

24
NCC[C@H](N=O)c1ccc(Cl)cc1
N -3.909 3.842 0.232
C -1.664 3.474 1.808
C -1.757 0.913 3.108
C -1.947 -1.237 1.217
N -2.274 -3.801 2.404
O -2.061 -3.816 4.673
C 0.307 -1.440 -0.508
C 0.091 -0.907 -3.076
C 2.182 -1.043 -4.661
C 4.502 -1.734 -3.653
Cl 7.115 -1.923 -5.612
C 4.764 -2.284 -1.100
C 2.659 -2.132 0.459
H -5.461 4.026 1.335
H -3.759 5.462 -0.766
H -0.015 3.560 0.575
H -1.426 4.940 3.250
H -3.377 0.830 4.386
H -0.078 0.672 4.275
H -3.633 -1.021 0.050
H -1.724 -0.356 -3.837
H 2.021 -0.625 -6.652
H 6.585 -2.830 -0.357
H 2.858 -2.569 2.448

COC(=O)[C@H]1CC[C@H](N)C1

Angles: C1–O2–C3 114°, O2–C3–O4 123°, O2–C3–C5 111°, O4–C3–C5 126°, C3–C5–C6 114°, C3–C5–C10 110°, C6–C5–C10 105°, C5–C6–C7 106°, C6–C7–C8 105°, C7–C8–N9 109°, C7–C8–C10 102°, N9–C8–C10 109°, C5–C10–C8 104°

23
COC(=O)[C@H]1CC[C@H](N)C1
C 3.399 -5.263 -3.494
O 2.764 -2.730 -2.790
C 0.434 -2.465 -1.802
O -1.012 -4.209 -1.561
C -0.019 0.214 -0.971
C -2.841 0.900 -0.723
C -3.212 1.728 2.034
C -0.602 2.593 2.890
N -0.045 5.058 1.767
C 1.116 0.616 1.694
H 5.288 -5.158 -4.282
H 3.366 -6.492 -1.848
H 2.069 -5.973 -4.887
H 0.928 1.466 -2.294
H -3.283 2.439 -2.009
H -4.029 -0.707 -1.201
H -4.634 3.205 2.242
H -3.797 0.127 3.193
H -0.430 2.584 4.953
H 1.713 5.629 2.253
H -1.259 6.379 2.429
H 0.989 -1.130 2.788
H 3.092 1.188 1.626

N#Cc1ccc([C@H]2C(=O)N[C@H]2F)cc1

Angles: N1–C2–C3 180°, C2–C3–C4 120°, C2–C3–C14 120°, C4–C3–C14 120°, C3–C4–C5 119°, C4–C5–C6 121°, C5–C6–C7 120°, C5–C6–C13 119°, C7–C6–C13 121°, C6–C7–C8 119°, C6–C7–C11 118°, C8–C7–C11 84°, C7–C8–O9 136°, C7–C8–N10 91°, O9–C8–N10 133°, C8–N10–C11 96°, C7–C11–N10 89°, C7–C11–F12 114°, N10–C11–F12 113°, C6–C13–C14 121°, C3–C14–C13 120°

21
N#Cc1ccc([C@H]2C(=O)N[C@H]2F)cc1
N 2.036 1.514 -9.622
C 1.475 1.097 -7.548
C 0.776 0.583 -4.980
C -1.715 -0.046 -4.401
C -2.373 -0.551 -1.913
C -0.576 -0.433 0.007
C -1.327 -0.968 2.676
C 0.602 -2.281 4.435
O 1.694 -4.258 4.466
N 0.543 -0.263 6.080
C -1.186 1.226 4.630
F -0.113 3.399 3.709
C 1.915 0.192 -0.596
C 2.595 0.701 -3.072
H -3.109 -0.144 -5.887
H -4.304 -1.051 -1.463
H -3.143 -1.934 2.754
H 1.281 -0.012 7.816
H -2.926 1.770 5.576
H 3.329 0.275 0.874
H 4.522 1.181 -3.541